## Computed reaction enthalpies from bond strengths (gas phase, 298.15 K, bond dissociation enthalpies in kJ/mol, from a machine-learned potential, ±3 kJ/mol)

COCC1C=C(C(F)F)C1 + [H][H] → COCC1C=CC1 + FCF; broken C-C in COCC1C=C(C(F)F)C1 445.0, H-H in [H][H] 435.4; formed C-H in COCC1C=CC1 465.6, C-H in FCF 425.1; ΔH 880.4 - 890.7 = -10.3 kJ/mol

CC(=O)Nc1ccc(Cl)[nH]1 + ClCl → CC(=O)Nc1[nH]c(Cl)cc1Cl + Cl; broken C-H in CC(=O)Nc1ccc(Cl)[nH]1 502.5, Cl-Cl in ClCl 242.0; formed C-Cl in CC(=O)Nc1[nH]c(Cl)cc1Cl 430.5, H-Cl in Cl 431.1; ΔH 744.5 - 861.6 = -117.1 kJ/mol

COC(=O)NC(c1cc(C(F)F)ncn1)S(C)(=O)=O + N → CS(=O)(=O)C(N)c1cc(C(F)F)ncn1 + COC(N)=O; broken C-N in COC(=O)NC(c1cc(C(F)F)ncn1)S(C)(=O)=O 386.0, N-H in N 448.6; formed C-N in CS(=O)(=O)C(N)c1cc(C(F)F)ncn1 349.9, N-H in COC(N)=O 472.0; ΔH 834.6 - 821.9 = 12.7 kJ/mol

CCCc1cnc2ccc(B(O)O)c(C(O)NC(C)=O)c2c1C + Cl → CCCc1cnc2cc(Cl)c(B(O)O)c(C(O)NC(C)=O)c2c1C + [H][H]; broken C-H in CCCc1cnc2ccc(B(O)O)c(C(O)NC(C)=O)c2c1C 466.7, Cl-H in Cl 431.1; formed C-Cl in CCCc1cnc2cc(Cl)c(B(O)O)c(C(O)NC(C)=O)c2c1C 396.7, H-H in [H][H] 435.4; ΔH 897.8 - 832.1 = 65.7 kJ/mol